# Electron affinities of radicals (calculated, gas phase, 298.15 K, ±0.4 kcal/mol)

radical	anion	electron affinity (kcal/mol)
C=CC=C([O])C=O	C=CC=C([O-])C=O	54.4
C=CC=C([S])C=O	C=CC=C([S-])C=O	62.4